Bond lengths and angles, calculated (isolated molecules, atoms numbered as in the SMILES, hydrogens last)

NCc1cccnc1O[N+](=O)[O-]

bond: length (Å)
- N1-C2: 1.462
- C2-C3: 1.502
- C3:C4: 1.388
- C4:C5: 1.390
- C5:C6: 1.387
- C6:N7: 1.337
- N7:C8: 1.315
- C8-O9: 1.388
- O9-N10: 1.446
- N10=O11: 1.195
- N10-O12: 1.191
- C8:C3: 1.396

angle: value (degrees)
- N1-C2-C3: 110.1
- C2-C3-C4: 122.7
- C2-C3-C8: 121.5
- C4-C3-C8: 115.8
- C3-C4-C5: 119.7
- C4-C5-C6: 118.6
- C5-C6-N7: 123.0
- C6-N7-C8: 116.8
- N7-C8-O9: 116.2
- N7-C8-C3: 126.1
- O9-C8-C3: 117.5
- C8-O9-N10: 112.4
- O9-N10-O11: 116.9
- O9-N10-O12: 111.8

N#C/C=C\C=C/CCl

bond: length (Å)
- N1#C2: 1.159
- C2-C3: 1.428
- C3=C4: 1.347
- C4-C5: 1.448
- C5=C6: 1.343
- C6-C7: 1.487
- C7-Cl8: 1.795

angle: value (degrees)
- N1-C2-C3: 179.8
- C2-C3-C4: 122.4
- C3-C4-C5: 123.9
- C4-C5-C6: 125.5
- C5-C6-C7: 125.9
- C6-C7-Cl8: 110.1

N#C/C=C\C=C\CCl

bond: length (Å)
- N1#C2: 1.159
- C2-C3: 1.428
- C3=C4: 1.346
- C4-C5: 1.447
- C5=C6: 1.340
- C6-C7: 1.485
- C7-Cl8: 1.794

angle: value (degrees)
- N1-C2-C3: 179.7
- C2-C3-C4: 122.0
- C3-C4-C5: 124.6
- C4-C5-C6: 122.4
- C5-C6-C7: 123.1
- C6-C7-Cl8: 110.1

CN(C)c1nc(/C=N/O)cc(C(F)(F)F)c1Cl

bond: length (Å)
- C1-N2: 1.454
- N2-C3: 1.460
- N2-C4: 1.387
- C4:N5: 1.333
- N5:C6: 1.337
- C6-C7: 1.466
- C7=N8: 1.276
- N8-O9: 1.391
- C6:C10: 1.389
- C10:C11: 1.387
- C11-C12: 1.511
- C12-F13: 1.335
- C12-F14: 1.335
- C12-F15: 1.335
- C11:C16: 1.391
- C16-Cl17: 1.722
- C16:C4: 1.414

angle: value (degrees)
- C1-N2-C3: 111.3
- C1-N2-C4: 115.5
- C3-N2-C4: 116.9
- N2-C4-N5: 117.8
- N2-C4-C16: 121.4
- N5-C4-C16: 120.7
- C4-N5-C6: 119.9
- N5-C6-C7: 114.7
- N5-C6-C10: 122.9
- C7-C6-C10: 122.3
- C6-C7-N8: 120.0
- C7-N8-O9: 110.7
- C6-C10-C11: 117.9
- C10-C11-C12: 119.0

FC(F)(F)O[C@H]1CCC[C@@H](S)CC[C@H]1Nc1cc[nH]c1

bond: length (Å)
- F1-C2: 1.324
- C2-F3: 1.337
- C2-F4: 1.341
- C2-O5: 1.335
- O5-C6: 1.458
- C6-C7: 1.521
- C7-C8: 1.533
- C8-C9: 1.538
- C9-C10: 1.534
- C10-S11: 1.827
- C10-C12: 1.530
- C12-C13: 1.533
- C13-C14: 1.543
- C14-N15: 1.452
- N15-C16: 1.403
- C16:C17: 1.423
- C17:C18: 1.374
- C18:N19: 1.361
- N19:C20: 1.379
- C14-C6: 1.521
- C20:C16: 1.378

angle: value (degrees)
- F1-C2-F3: 108.0
- F1-C2-F4: 108.1
- F1-C2-O5: 108.3
- F3-C2-F4: 106.3
- F3-C2-O5: 112.9
- F4-C2-O5: 112.9
- C2-O5-C6: 116.4
- O5-C6-C7: 107.5
- O5-C6-C14: 106.4
- C7-C6-C14: 115.5
- C6-C7-C8: 116.0
- C7-C8-C9: 117.5
- C8-C9-C10: 117.3
- C9-C10-S11: 111.4